## Computed reaction thermochemistry (gas phase, 298.15 K, machine-learned potential, ±0.6 kcal/mol)

{"reaction": "CC1CCCS1 + ClCl (chlorine) → CC1(Cl)CCCS1 + Cl (hydrogen chloride)", "delta_h_kcal_per_mol": -31.5}
{"reaction": "CC1CCCS1 + OO (hydrogen peroxide) → CC1CCCS1=O + O (water)", "delta_h_kcal_per_mol": -51.8}
{"reaction": "CC1CCNC(C)C1 + ClCl (chlorine) → CC1CC(C)C(Cl)CN1 + Cl (hydrogen chloride)", "delta_h_kcal_per_mol": -32.1}
{"reaction": "CC1CCNC(C)C1 + ClCl (chlorine) → CC1CCNC(C)C1Cl + Cl (hydrogen chloride)", "delta_h_kcal_per_mol": -31.3}
{"reaction": "CC1CCNCN1 + ClCl (chlorine) → CC1(Cl)CCNCN1 + Cl (hydrogen chloride)", "delta_h_kcal_per_mol": -37.7}
{"reaction": "CC1CCNCN1 + ClCl (chlorine) → CC1CC(Cl)NCN1 + Cl (hydrogen chloride)", "delta_h_kcal_per_mol": -32.0}
{"reaction": "CC1CCOC(C)C1 + ClCl (chlorine) → CC1CCOC(C)(Cl)C1 + Cl (hydrogen chloride)", "delta_h_kcal_per_mol": -35.7}
{"reaction": "CC1CCOC(C)C1 + ClCl (chlorine) → CC1CC(C)OC(Cl)C1 + Cl (hydrogen chloride)", "delta_h_kcal_per_mol": -34.5}
{"reaction": "CC1CCOCN1 + ClCl (chlorine) → ClCC1CCOCN1 + Cl (hydrogen chloride)", "delta_h_kcal_per_mol": -28.4}
{"reaction": "CC1CCOCN1 + ClCl (chlorine) → CC1CCOC(Cl)N1 + Cl (hydrogen chloride)", "delta_h_kcal_per_mol": -35.3}
{"reaction": "CC1CCSC1Cl → CC1=CSCC1 + Cl (hydrogen chloride)", "delta_h_kcal_per_mol": 11.5}
{"reaction": "CC1CCSC1Cl + O (water) → CC1CCSC1O + Cl (hydrogen chloride)", "delta_h_kcal_per_mol": 2.5}